**Acidities, computed (isolated molecules, 298.15 K, from a machine-learned potential, ±0.019 eV)**

**CC#CC=NN**

ion formed,atom,deprotonation enthalpy (eV)
CC#CC=N[NH-],N,15.888

**CC(=O)CC=NN**

ion formed,atom,deprotonation enthalpy (eV)
CC(=O)[CH-]C=NN,C,15.046
[CH2-]C(=O)CC=NN,C,15.428
CC(=O)CC=N[NH-],N,15.709

**CC(C)(C)C=NN**

ion formed,atom,deprotonation enthalpy (eV)
CC(C)(C)C=N[NH-],N,16.189